## Computed conformers (gas phase, atoms numbered as in the SMILES, hydrogens last, ±0.1 kcal/mol)

### CP(C)NS(=O)(=O)C(=O)NC(=O)c1nnno1

conformer: shape | relative energy (kcal/mol)
1: C1-P2-N4-S5 57°; P2-N4-S5-O6 -151°; N4-S5-C8-O9 -55°; S5-C8-N10-C11 178°; C8-N10-C11-O12 -1°; hydrogen bond N10-H···O6 2.15 Å | 0.00
2: C1-P2-N4-S5 -125°; P2-N4-S5-O6 -53°; N4-S5-C8-O9 43°; S5-C8-N10-C11 -177°; C8-N10-C11-O12 2°; hydrogen bond N10-H···O6 2.17 Å | 2.84
3: C1-P2-N4-S5 64°; P2-N4-S5-O6 -27°; N4-S5-C8-O9 8°; S5-C8-N10-C11 -8°; C8-N10-C11-O12 -2° | 2.91
4: C1-P2-N4-S5 -152°; P2-N4-S5-O6 -159°; N4-S5-C8-O9 -115°; S5-C8-N10-C11 -19°; C8-N10-C11-O12 -5°; hydrogen bond N4-H···O12 2.11 Å | 3.79

### CP(C)NS(=O)(=O)C(F)(F)c1onnc1OC(F)(F)F

1: C1-P2-N4-S5 168°; P2-N4-S5-O6 152°; N4-S5-C8-F9 -57°; S5-C8-C11-O12 84°; N14-C15-O16-C17 80° | 0.00
2: C1-P2-N4-S5 52°; P2-N4-S5-O6 7°; N4-S5-C8-F9 179°; S5-C8-C11-O12 -91°; N14-C15-O16-C17 50° | 0.22
3: C1-P2-N4-S5 155°; P2-N4-S5-O6 159°; N4-S5-C8-F9 -65°; S5-C8-C11-O12 -94°; N14-C15-O16-C17 -9° | 0.33
4: C1-P2-N4-S5 -133°; P2-N4-S5-O6 166°; N4-S5-C8-F9 58°; S5-C8-C11-O12 -90°; N14-C15-O16-C17 3° | 1.65
5: C1-P2-N4-S5 -162°; P2-N4-S5-O6 -16°; N4-S5-C8-F9 -57°; S5-C8-C11-O12 86°; N14-C15-O16-C17 0° | 2.12

### CP(C)NS(=O)(=O)[C@@]1(C)CCC[C@@H]1CS[C@H]1CCCCO1

1: C1-P2-N4-S5 125°; P2-N4-S5-O6 -25°; N4-S5-C8-C9 170°; C12-C13-C14-S15 88°; C13-C14-S15-C16 103°; hydrogen bond N4-H···O21 1.94 Å | 0.00
2: C1-P2-N4-S5 -88°; P2-N4-S5-O6 145°; N4-S5-C8-C9 60°; C12-C13-C14-S15 74°; C13-C14-S15-C16 -84°; S15 on C16 equatorial | 0.42
3: C1-P2-N4-S5 -172°; P2-N4-S5-O6 -145°; N4-S5-C8-C9 -55°; C12-C13-C14-S15 66°; C13-C14-S15-C16 -92° | 1.86
4: C1-P2-N4-S5 -60°; P2-N4-S5-O6 9°; N4-S5-C8-C9 -177°; C12-C13-C14-S15 -40°; C13-C14-S15-C16 -149°; S15 on C16 equatorial | 2.72
5: C1-P2-N4-S5 172°; P2-N4-S5-O6 142°; N4-S5-C8-C9 -63°; C12-C13-C14-S15 159°; C13-C14-S15-C16 176°; S15 on C16 equatorial | 3.96

### CP(C)NS(=O)(=O)[C@@]1(C)CCC[C@H]1CS[C@@H]1CCCCO1

1: C1-P2-N4-S5 174°; P2-N4-S5-O6 140°; N4-S5-C8-C9 -67°; C12-C13-C14-S15 -67°; C13-C14-S15-C16 96°; S15 on C16 axial | 0.00
2: C1-P2-N4-S5 88°; P2-N4-S5-O6 -13°; N4-S5-C8-C9 -60°; C12-C13-C14-S15 -169°; C13-C14-S15-C16 68°; S15 on C16 equatorial | 2.37
3: C1-P2-N4-S5 -172°; P2-N4-S5-O6 -11°; N4-S5-C8-C9 -173°; C12-C13-C14-S15 -72°; C13-C14-S15-C16 -104°; S15 on C16 equatorial | 2.40
4: C1-P2-N4-S5 85°; P2-N4-S5-O6 -13°; N4-S5-C8-C9 -62°; C12-C13-C14-S15 -162°; C13-C14-S15-C16 169°; S15 on C16 equatorial | 3.64
5: C1-P2-N4-S5 -168°; P2-N4-S5-O6 -8°; N4-S5-C8-C9 64°; C12-C13-C14-S15 -66°; C13-C14-S15-C16 -86°; S15 on C16 equatorial | 3.74